# Conformers, computed (isolated molecules, atoms numbered as in the SMILES, hydrogens last, from a machine-learned potential, ±0.4 kJ/mol)

## CC(C)[C@H]1CC[C@@H](/C=N/O)[C@@H](F)[C@@H](O)[C@H]1[N+](=O)[O-]

conformer,shape,energy above the lowest (kJ/mol)
1,C1-C2-C4-C5 -180°; C6-C7-C8-N9 -121°; C8-N9-O10-H33 180°; C11-C13-O14-H36 79°; C13-C15-N16-O17 -52°; hydrogen bond O14-H···O17 2.02 Å,0.00
2,C1-C2-C4-C5 -79°; C6-C7-C8-N9 -121°; C8-N9-O10-H33 180°; C11-C13-O14-H36 82°; C13-C15-N16-O17 120°; hydrogen bond O14-H···O18 2.01 Å,2.09
3,C1-C2-C4-C5 53°; C6-C7-C8-N9 -122°; C8-N9-O10-H33 180°; C11-C13-O14-H36 82°; C13-C15-N16-O17 -60°; hydrogen bond O14-H···O17 2.01 Å,3.38
4,C1-C2-C4-C5 74°; C6-C7-C8-N9 -120°; C8-N9-O10-H33 180°; C11-C13-O14-H36 84°; C13-C15-N16-O17 126°; hydrogen bond O14-H···O18 1.95 Å,6.59
5,C1-C2-C4-C5 -79°; C6-C7-C8-N9 -5°; C8-N9-O10-H33 -179°; C11-C13-O14-H36 82°; C13-C15-N16-O17 -60°; hydrogen bond O14-H···O17 2.00 Å,7.11

## CC(C)[C@H]1CC[C@H](/C=N\O)SCN([P@](C)C(C)C)C1

conformer,shape,energy above the lowest (kJ/mol)
1,C1-C2-C4-C5 -52°; C6-C7-C8-N9 84°; C8-N9-O10-H34 178°; C12-N13-P14-C15 -104°; N13-P14-C16-C17 -79°,0.00
2,C1-C2-C4-C5 67°; C6-C7-C8-N9 -68°; C8-N9-O10-H34 -175°; C12-N13-P14-C15 59°; N13-P14-C16-C17 -62°,5.40
3,C1-C2-C4-C5 -56°; C6-C7-C8-N9 146°; C8-N9-O10-H34 -180°; C12-N13-P14-C15 -149°; N13-P14-C16-C17 -60°,8.11
4,C1-C2-C4-C5 -54°; C6-C7-C8-N9 147°; C8-N9-O10-H34 -180°; C12-N13-P14-C15 41°; N13-P14-C16-C17 52°,8.52
5,C1-C2-C4-C5 42°; C6-C7-C8-N9 146°; C8-N9-O10-H34 -180°; C12-N13-P14-C15 54°; N13-P14-C16-C17 -64°,11.87

## CC(C)[C@H]1CC[C@@H](/C=N/O)SCN([P@](C)C(C)C)C1

conformer,shape,energy above the lowest (kJ/mol)
1,C1-C2-C4-C5 67°; C6-C7-C8-N9 -117°; C8-N9-O10-H34 179°; C12-N13-P14-C15 -152°; N13-P14-C16-C17 -177°,0.00
2,C1-C2-C4-C5 -171°; C6-C7-C8-N9 7°; C8-N9-O10-H34 -180°; C12-N13-P14-C15 -144°; N13-P14-C16-C17 179°,1.79
3,C1-C2-C4-C5 65°; C6-C7-C8-N9 -113°; C8-N9-O10-H34 179°; C12-N13-P14-C15 -140°; N13-P14-C16-C17 -179°,1.92
4,C1-C2-C4-C5 161°; C6-C7-C8-N9 -120°; C8-N9-O10-H34 180°; C12-N13-P14-C15 37°; N13-P14-C16-C17 158°,11.97

## CC(C)[C@H]1CC[C@@H](/C=N/O)SCN([P@@](C)C(C)C)C1

conformer,shape,energy above the lowest (kJ/mol)
1,C1-C2-C4-C5 -68°; C6-C7-C8-N9 5°; C8-N9-O10-H34 -179°; C12-N13-P14-C15 -56°; N13-P14-C16-C17 62°,0.00
2,C1-C2-C4-C5 67°; C6-C7-C8-N9 -116°; C8-N9-O10-H34 180°; C12-N13-P14-C15 -44°; N13-P14-C16-C17 -61°,5.16
3,C1-C2-C4-C5 174°; C6-C7-C8-N9 9°; C8-N9-O10-H34 -180°; C12-N13-P14-C15 108°; N13-P14-C16-C17 72°,7.39
4,C1-C2-C4-C5 -65°; C6-C7-C8-N9 -115°; C8-N9-O10-H34 179°; C12-N13-P14-C15 110°; N13-P14-C16-C17 72°,10.65
5,C1-C2-C4-C5 -171°; C6-C7-C8-N9 -117°; C8-N9-O10-H34 179°; C12-N13-P14-C15 130°; N13-P14-C16-C17 173°,13.01